# Conformers of C#C[C@]1(OC)CC[C@@H](CO)[C@@](NN)(C(F)(F)F)N1 (calculated, gas phase, atoms numbered as in the SMILES, hydrogens last, from a machine-learned potential, ±0.004 eV)

| conformer | shape | relative energy (eV) |
| --- | --- | --- |
| 1 | C2-C3-O4-C5 -62°; C7-C8-C9-O10 -166°; C8-C9-O10-H30 -50°; C8-C11-N12-N13 -69°; C11-N12-N13-H32 89°; C2 on C3 equatorial; O4 on C3 axial; C9 on C8 equatorial; N12 on C11 equatorial; C14 on C11 axial | 0.000 |
| 2 | C2-C3-O4-C5 60°; C7-C8-C9-O10 -167°; C8-C9-O10-H30 -61°; C8-C11-N12-N13 -154°; C11-N12-N13-H32 -139° | 0.189 |
| 3 | C2-C3-O4-C5 55°; C7-C8-C9-O10 -158°; C8-C9-O10-H30 -43°; C8-C11-N12-N13 61°; C11-N12-N13-H32 89°; C2 on C3 equatorial; O4 on C3 axial; C9 on C8 equatorial; N12 on C11 equatorial; C14 on C11 axial | 0.194 |
| 4 | C2-C3-O4-C5 66°; C7-C8-C9-O10 -167°; C8-C9-O10-H30 179°; C8-C11-N12-N13 -56°; C11-N12-N13-H32 91°; hydrogen bond N12-H···O10 2.26 Å | 0.241 |